# Enthalpies of homolysis (calculated, gas phase, 298.15 K, from a machine-learned potential, ±1.8 kJ/mol)

## CS(=O)CCC=O

bond: radicals formed, enthalpy of homolysis (kJ/mol)
C-S: methyl radical ([CH3]) + O=CCC[S]=O, 228
C-S: C[S]=O + [CH2]CC=O, 228
C-C: [CH2]S(C)=O + [CH2]C=O, 349
C-C: [CH2]CS(C)=O + formyl radical ([CH]=O), 345
C-H: [CH2]S(=O)CCC=O + hydrogen atom ([H]), 421
C-H: CS(=O)[CH]CC=O + hydrogen atom ([H]), 412
C-H: CS(=O)C[CH]C=O + hydrogen atom ([H]), 375
C-H: CS(=O)CC[C]=O + hydrogen atom ([H]), 377

## CS(=O)CCCC(=O)O

C-S: methyl radical ([CH3]) + O=[S]CCCC(=O)O, 233
C-S: C[S]=O + [CH2]CCC(=O)O, 235
C-C: [CH2]S(C)=O + [CH2]CC(=O)O, 383
C-C: [CH2]CS(C)=O + [CH2]C(=O)O, 362
C-C: [CH2]CCS(C)=O + O=[C]O, 397
C-O: CS(=O)CCC[C]=O + hydroxyl radical ([OH]), 465
C-H: [CH2]S(=O)CCCC(=O)O + hydrogen atom ([H]), 427
C-H: CS(=O)[CH]CCC(=O)O + hydrogen atom ([H]), 414
C-H: CS(=O)C[CH]CC(=O)O + hydrogen atom ([H]), 401
C-H: CS(=O)CC[CH]C(=O)O + hydrogen atom ([H]), 401
O-H: CS(=O)CCCC([O])=O + hydrogen atom ([H]), 466

## CS(=O)CCCN

C-S: methyl radical ([CH3]) + NCCC[S]=O, 230
C-S: C[S]=O + [CH2]CCN, 233
C-C: [CH2]S(C)=O + [CH2]CN, 382
C-C: [CH2]CS(C)=O + [CH2]N, 344
C-N: [CH2]CCS(C)=O + amino radical ([NH2]), 364
C-H: [CH2]S(=O)CCCN + hydrogen atom ([H]), 426
C-H: CS(=O)[CH]CCN + hydrogen atom ([H]), 415
C-H: CS(=O)C[CH]CN + hydrogen atom ([H]), 404
C-H: CS(=O)CC[CH]N + hydrogen atom ([H]), 389
N-H: CS(=O)CCC[NH] + hydrogen atom ([H]), 419

## CS(=O)CCCO

C-S: methyl radical ([CH3]) + O=[S]CCCO, 239
C-S: C[S]=O + [CH2]CCO, 244
C-C: [CH2]S(C)=O + [CH2]CO, 392
C-C: [CH2]CS(C)=O + [CH2]O, 372
C-O: [CH2]CCS(C)=O + hydroxyl radical ([OH]), 410
C-H: [CH2]S(=O)CCCO + hydrogen atom ([H]), 426
C-H: CS(=O)[CH]CCO + hydrogen atom ([H]), 413
C-H: CS(=O)C[CH]CO + hydrogen atom ([H]), 404
C-H: CS(=O)CC[CH]O + hydrogen atom ([H]), 393
O-H: CS(=O)CCC[O] + hydrogen atom ([H]), 453